Geometry, calculated (gas phase, Å, at the energy minimum)

CO[C@@H]1C=C1C(C)C, C7H12O

20
CO[C@@H]1C=C1C(C)C C7H12O
C -1.1218 -1.0102 -0.5093
H 1.5126 1.5297 0.5791
H 1.0271 0.5426 1.9541
H 1.5392 -2.7710 0.2121
H -1.8332 -1.7900 -0.3095
H 2.7247 0.5814 1.4586
H -0.8230 0.4726 -2.1832
H 0.9899 -2.0324 1.7177
H 2.6992 -1.9752 1.2814
H 2.1484 -0.5224 -0.6720
O -1.3298 1.4920 -0.4513
C 0.0827 -0.5266 -0.3812
H -2.6853 1.9897 -1.9413
C 1.4546 -0.6027 0.1702
C 1.6855 -1.9271 0.8847
C -0.8724 0.3324 -1.1036
C 1.6972 0.5901 1.0961
H -2.9082 2.7516 -0.3529
H -3.3503 1.0454 -0.5901
C -2.6369 1.8299 -0.8596

Rotational constants (GHz): 4.396, 1.135, 0.972

CO[C@@H]1C=C1SC, C5H8OS

15
CO[C@@H]1C=C1SC C5H8OS
H 2.4321 2.2554 1.4764
C -0.4809 -0.3065 -0.0391
S -0.8888 0.1630 -1.6240
H -0.2035 -2.2638 1.1368
C -0.0391 0.1616 1.3030
C -0.2618 -1.2268 0.8669
H -0.1349 -2.0107 -2.3154
H -1.8600 -2.0225 -1.8626
H 1.1777 2.2275 0.2159
C 1.4042 1.9821 1.2576
C -1.0749 -1.4682 -2.3694
H 0.7357 2.5548 1.9074
H -1.3506 -1.3144 -3.4094
O 1.2794 0.5939 1.4896
H -0.7346 0.6747 1.9664

Rotational constants (GHz): 4.764, 1.227, 1.045

COCC1=C[C@@H]1C1CC1, C8H12O

21
COCC1=C[C@@H]1C1CC1 C8H12O
H -2.9240 -1.0719 0.8036
H 1.7606 -0.6533 0.0748
H 1.2235 2.7468 -1.1617
C -1.3771 -0.0041 -0.3146
C 0.0349 0.5163 -0.2499
H 2.4194 1.9531 -2.2109
H -1.8605 -0.0365 -1.2907
C -0.8800 1.3275 0.1799
H 1.5301 -0.1232 -1.5908
C -1.2051 -2.4312 0.5745
H -1.4668 -1.7830 2.6869
H 2.9581 3.0489 -0.9192
H -0.0268 -1.0450 1.8581
H -1.1482 2.2809 0.5942
C -1.8574 -1.0754 0.6172
H -1.8196 -3.3078 0.7122
H -0.3825 -2.5539 -0.1159
C -0.9909 -1.5221 1.7545
C 1.4494 0.1910 -0.5415
O 2.3433 1.2412 -0.2678
C 2.2198 2.3017 -1.1928

Rotational constants (GHz): 3.820, 0.861, 0.783